Bond dissociation enthalpy by substituent, calculated (gas phase, 298.15 K, from a machine-learned potential, ±0.02 eV)

substituent: molecule | product | bond dissociation enthalpy (eV)
- methylthio: CSC(NC(=O)c1ccccc1)OC(C)=O | CSC([NH])OC(C)=O + O=[C]c1ccccc1 | 4.100
- mercapto: CC(=O)OC(S)NC(=O)c1ccccc1 | CC(=O)OC([NH])S + O=[C]c1ccccc1 | 4.103
- bromo: CC(=O)OC(Br)NC(=O)c1ccccc1 | CC(=O)OC([NH])Br + O=[C]c1ccccc1 | 4.109
- methylsulfonyl: CC(=O)OC(NC(=O)c1ccccc1)S(C)(=O)=O | CC(=O)OC([NH])S(C)(=O)=O + O=[C]c1ccccc1 | 4.113
- tert-butyl: CC(=O)OC(NC(=O)c1ccccc1)C(C)(C)C | CC(=O)OC([NH])C(C)(C)C + O=[C]c1ccccc1 | 4.146
- dimethylamino: CC(=O)OC(NC(=O)c1ccccc1)N(C)C | CC(=O)OC([NH])N(C)C + O=[C]c1ccccc1 | 4.164
- chloro: CC(=O)OC(Cl)NC(=O)c1ccccc1 | CC(=O)OC([NH])Cl + O=[C]c1ccccc1 | 4.176
- nitro: CC(=O)OC(NC(=O)c1ccccc1)[N+](=O)[O-] | CC(=O)OC([NH])[N+](=O)[O-] + O=[C]c1ccccc1 | 4.180
- methyl: CC(=O)OC(C)NC(=O)c1ccccc1 | CC(=O)OC(C)[NH] + O=[C]c1ccccc1 | 4.191
- amino: CC(=O)OC(N)NC(=O)c1ccccc1 | CC(=O)OC([NH])N + O=[C]c1ccccc1 | 4.191
- trifluoromethyl: CC(=O)OC(NC(=O)c1ccccc1)C(F)(F)F | CC(=O)OC([NH])C(F)(F)F + O=[C]c1ccccc1 | 4.194
- isopropyl: CC(=O)OC(NC(=O)c1ccccc1)C(C)C | CC(=O)OC([NH])C(C)C + O=[C]c1ccccc1 | 4.200
- acetoxy: CC(=O)OC(NC(=O)c1ccccc1)OC(C)=O | CC(=O)OC([NH])OC(C)=O + O=[C]c1ccccc1 | 4.206
- vinyl: C=CC(NC(=O)c1ccccc1)OC(C)=O | C=CC([NH])OC(C)=O + O=[C]c1ccccc1 | 4.218
- cyclopropyl: CC(=O)OC(NC(=O)c1ccccc1)C1CC1 | CC(=O)OC([NH])C1CC1 + O=[C]c1ccccc1 | 4.220
- formyl: CC(=O)OC(C=O)NC(=O)c1ccccc1 | CC(=O)OC([NH])C=O + O=[C]c1ccccc1 | 4.221
- acetyl: CC(=O)OC(NC(=O)c1ccccc1)C(C)=O | CC(=O)OC([NH])C(C)=O + O=[C]c1ccccc1 | 4.223
- ethyl: CCC(NC(=O)c1ccccc1)OC(C)=O | CCC([NH])OC(C)=O + O=[C]c1ccccc1 | 4.231
- methoxycarbonyl: COC(=O)C(NC(=O)c1ccccc1)OC(C)=O | COC(=O)C([NH])OC(C)=O + O=[C]c1ccccc1 | 4.232
- ethynyl: C#CC(NC(=O)c1ccccc1)OC(C)=O | C#CC([NH])OC(C)=O + O=[C]c1ccccc1 | 4.237
- methoxy: COC(NC(=O)c1ccccc1)OC(C)=O | COC([NH])OC(C)=O + O=[C]c1ccccc1 | 4.242
- fluoro: CC(=O)OC(F)NC(=O)c1ccccc1 | CC(=O)OC([NH])F + O=[C]c1ccccc1 | 4.242
- aminomethyl: CC(=O)OC(CN)NC(=O)c1ccccc1 | CC(=O)OC([NH])CN + O=[C]c1ccccc1 | 4.248
- hydroxy: CC(=O)OC(O)NC(=O)c1ccccc1 | CC(=O)OC([NH])O + O=[C]c1ccccc1 | 4.251
- H: CC(=O)OCNC(=O)c1ccccc1 | CC(=O)OC[NH] + O=[C]c1ccccc1 | 4.266
- cyano: CC(=O)OC(C#N)NC(=O)c1ccccc1 | CC(=O)OC([NH])C#N + O=[C]c1ccccc1 | 4.267
- carboxy: CC(=O)OC(NC(=O)c1ccccc1)C(=O)O | CC(=O)OC([NH])C(=O)O + O=[C]c1ccccc1 | 4.289
- acetamido: CC(=O)NC(NC(=O)c1ccccc1)OC(C)=O | CC(=O)NC([NH])OC(C)=O + O=[C]c1ccccc1 | 4.294
- carbamoyl: CC(=O)OC(NC(=O)c1ccccc1)C(N)=O | CC(=O)OC([NH])C(N)=O + O=[C]c1ccccc1 | 4.296
- hydroxymethyl: CC(=O)OC(CO)NC(=O)c1ccccc1 | CC(=O)OC([NH])CO + O=[C]c1ccccc1 | 4.298

- trimethylsilyl: C=CC(=C)[Si](C)(C)C | [CH]=C(C=C)[Si](C)(C)C + [H] | 4.699
- silyl: C=CC(=C)[SiH3] | [CH]=C([SiH3])C=C + [H] | 4.722
- dihydroxyboryl: C=CC(=C)B(O)O | [CH]=C(C=C)B(O)O + [H] | 4.779
- methylthio: C=CC(=C)SC | [CH]=C(C=C)SC + [H] | 4.789
- tert-butyl: C=CC(=C)C(C)(C)C | [CH]=C(C=C)C(C)(C)C + [H] | 4.824
- 4-aminophenyl: C=CC(=C)c1ccc(N)cc1 | [CH]=C(C=C)c1ccc(N)cc1 + [H] | 4.855
- carbamoyl: C=CC(=C)C(N)=O | [CH]=C(C=C)C(N)=O + [H] | 4.856
- 4-methoxyphenyl: C=CC(=C)c1ccc(OC)cc1 | [CH]=C(C=C)c1ccc(OC)cc1 + [H] | 4.860
- isopropyl: C=CC(=C)C(C)C | [CH]=C(C=C)C(C)C + [H] | 4.861
- aminomethyl: C=CC(=C)CN | [CH]=C(C=C)CN + [H] | 4.867
- 4-fluorophenyl: C=CC(=C)c1ccc(F)cc1 | [CH]=C(C=C)c1ccc(F)cc1 + [H] | 4.867
- 4-chlorophenyl: C=CC(=C)c1ccc(Cl)cc1 | [CH]=C(C=C)c1ccc(Cl)cc1 + [H] | 4.870
- methoxycarbonyl: C=CC(=C)C(=O)OC | [CH]=C(C=C)C(=O)OC + [H] | 4.871
- ethyl: C=CC(=C)CC | [CH]=C(C=C)CC + [H] | 4.873
- 4-(trifluoromethyl)phenyl: C=CC(=C)c1ccc(C(F)(F)F)cc1 | [CH]=C(C=C)c1ccc(C(F)(F)F)cc1 + [H] | 4.875
- 4-pyridyl: C=CC(=C)c1ccncc1 | [CH]=C(C=C)c1ccncc1 + [H] | 4.876
- 4-cyanophenyl: C=CC(=C)c1ccc(C#N)cc1 | [CH]=C(C=C)c1ccc(C#N)cc1 + [H] | 4.877
- 2-hydroxyethyl: C=CC(=C)CCO | [CH]=C(C=C)CCO + [H] | 4.879
- 4-nitrophenyl: C=CC(=C)c1ccc([N+](=O)[O-])cc1 | [CH]=C(C=C)c1ccc([N+](=O)[O-])cc1 + [H] | 4.879
- benzyl: C=CC(=C)Cc1ccccc1 | [CH]=C(C=C)Cc1ccccc1 + [H] | 4.880
- 2-oxopropyl: C=CC(=C)CC(C)=O | [CH]=C(C=C)CC(C)=O + [H] | 4.885
- vinyl: C=CC(=C)C=C | [CH]=C(C=C)C=C + [H] | 4.886
- methoxymethyl: C=CC(=C)COC | [CH]=C(C=C)COC + [H] | 4.887
- chloro: C=CC(=C)Cl | [CH]=C(Cl)C=C + [H] | 4.888
- methylsulfinyl: C=CC(=C)S(C)=O | [CH]=C(C=C)S(C)=O + [H] | 4.888
- chloromethyl: C=CC(=C)CCl | [CH]=C(C=C)CCl + [H] | 4.897
- acetoxy: C=CC(=C)OC(C)=O | [CH]=C(C=C)OC(C)=O + [H] | 4.898
- 2-thienyl: C=CC(=C)c1cccs1 | [CH]=C(C=C)c1cccs1 + [H] | 4.901
- formyl: C=CC(=C)C=O | [CH]=C(C=C)C=O + [H] | 4.902
- isopropenyl: C=CC(=C)C(=C)C | [CH]=C(C=C)C(=C)C + [H] | 4.905
- fluoromethyl: C=CC(=C)CF | [CH]=C(C=C)CF + [H] | 4.909
- cyanomethyl: C=CC(=C)CC#N | [CH]=C(C=C)CC#N + [H] | 4.910
- acetamido: C=CC(=C)NC(C)=O | [CH]=C(C=C)NC(C)=O + [H] | 4.914
- dimethylamino: C=CC(=C)N(C)C | [CH]=C(C=C)N(C)C + [H] | 4.919
- 2-furyl: C=CC(=C)c1ccco1 | [CH]=C(C=C)c1ccco1 + [H] | 4.921
- trifluoromethyl: C=CC(=C)C(F)(F)F | [CH]=C(C=C)C(F)(F)F + [H] | 4.925
- oxiranyl: C=CC(=C)C1CO1 | [CH]=C(C=C)C1CO1 + [H] | 4.935
- amino: C=CC(=C)N | [CH]=C(N)C=C + [H] | 4.942
- hydroxy: C=CC(=C)O | [CH]=C(O)C=C + [H] | 4.943
- cyano: C=CC(=C)C#N | [CH]=C(C#N)C=C + [H] | 4.944

- 2-thienyl: C[N+](C)([O-])CCc1cccs1 | C[N+](C)([O-])C[CH]c1cccs1 + [H] | 3.650
- 2-furyl: C[N+](C)([O-])CCc1ccco1 | C[N+](C)([O-])C[CH]c1ccco1 + [H] | 3.675
- vinyl: C=CCC[N+](C)(C)[O-] | C=C[CH]C[N+](C)(C)[O-] + [H] | 3.703
- amino: C[N+](C)([O-])CCN | C[N+](C)([O-])C[CH]N + [H] | 3.753
- 4-cyanophenyl: C[N+](C)([O-])CCc1ccc(C#N)cc1 | C[N+](C)([O-])C[CH]c1ccc(C#N)cc1 + [H] | 3.779
- 4-nitrophenyl: C[N+](C)([O-])CCc1ccc([N+](=O)[O-])cc1 | C[N+](C)([O-])C[CH]c1ccc([N+](=O)[O-])cc1 + [H] | 3.799
- mercapto: C[N+](C)([O-])CCS | C[N+](C)([O-])C[CH]S + [H] | 3.806
- 4-fluorophenyl: C[N+](C)([O-])CCc1ccc(F)cc1 | C[N+](C)([O-])C[CH]c1ccc(F)cc1 + [H] | 3.807
- 4-methylphenyl: Cc1ccc(CC[N+](C)(C)[O-])cc1 | Cc1ccc([CH]C[N+](C)(C)[O-])cc1 + [H] | 3.813
- 4-(trifluoromethyl)phenyl: C[N+](C)([O-])CCc1ccc(C(F)(F)F)cc1 | C[N+](C)([O-])C[CH]c1ccc(C(F)(F)F)cc1 + [H] | 3.817
- propynyl: CC#CCC[N+](C)(C)[O-] | CC#C[CH]C[N+](C)(C)[O-] + [H] | 3.820
- 4-chlorophenyl: C[N+](C)([O-])CCc1ccc(Cl)cc1 | C[N+](C)([O-])C[CH]c1ccc(Cl)cc1 + [H] | 3.822
- 4-pyridyl: C[N+](C)([O-])CCc1ccncc1 | C[N+](C)([O-])C[CH]c1ccncc1 + [H] | 3.862
- acetamido: CC(=O)NCC[N+](C)(C)[O-] | CC(=O)N[CH]C[N+](C)(C)[O-] + [H] | 3.863
- methylthio: CSCC[N+](C)(C)[O-] | CS[CH]C[N+](C)(C)[O-] + [H] | 3.915
- cyano: C[N+](C)([O-])CCC#N | C[N+](C)([O-])C[CH]C#N + [H] | 4.043
- methoxycarbonyl: COC(=O)CC[N+](C)(C)[O-] | COC(=O)[CH]C[N+](C)(C)[O-] + [H] | 4.132
- carboxy: C[N+](C)([O-])CCC(=O)O | C[N+](C)([O-])C[CH]C(=O)O + [H] | 4.140
- carboxymethyl: C[N+](C)([O-])CCCC(=O)O | C[N+](C)([O-])C[CH]CC(=O)O + [H] | 4.155
- phenoxy: C[N+](C)([O-])CCOc1ccccc1 | C[N+](C)([O-])C[CH]Oc1ccccc1 + [H] | 4.156
- cyclopropyl: C[N+](C)([O-])CCC1CC1 | C[N+](C)([O-])C[CH]C1CC1 + [H] | 4.177
- oxiranyl: C[N+](C)([O-])CCC1CO1 | C[N+](C)([O-])C[CH]C1CO1 + [H] | 4.179
- chloro: C[N+](C)([O-])CCCl | C[N+](C)([O-])C[CH]Cl + [H] | 4.214
- aminomethyl: C[N+](C)([O-])CCCN | C[N+](C)([O-])C[CH]CN + [H] | 4.243
- 2-oxopropyl: CC(=O)CCC[N+](C)(C)[O-] | CC(=O)C[CH]C[N+](C)(C)[O-] + [H] | 4.244
- methyl: CCC[N+](C)(C)[O-] | C[CH]C[N+](C)(C)[O-] + [H] | 4.244
- hydroxymethyl: C[N+](C)([O-])CCCO | C[N+](C)([O-])C[CH]CO + [H] | 4.251
- ethyl: CCCC[N+](C)(C)[O-] | CC[CH]C[N+](C)(C)[O-] + [H] | 4.253
- methylsulfinyl: CS(=O)CC[N+](C)(C)[O-] | CS(=O)[CH]C[N+](C)(C)[O-] + [H] | 4.256
- carbamoyl: C[N+](C)([O-])CCC(N)=O | C[N+](C)([O-])C[CH]C(N)=O + [H] | 4.257
- isopropyl: CC(C)CC[N+](C)(C)[O-] | CC(C)[CH]C[N+](C)(C)[O-] + [H] | 4.259
- propargyl: C#CCCC[N+](C)(C)[O-] | C#CC[CH]C[N+](C)(C)[O-] + [H] | 4.272
- fluoromethyl: C[N+](C)([O-])CCCF | C[N+](C)([O-])C[CH]CF + [H] | 4.283
- trifluoromethoxy: C[N+](C)([O-])CCOC(F)(F)F | C[N+](C)([O-])C[CH]OC(F)(F)F + [H] | 4.290
- methoxymethyl: COCCC[N+](C)(C)[O-] | COC[CH]C[N+](C)(C)[O-] + [H] | 4.304
- tert-butyl: CC(C)(C)CC[N+](C)(C)[O-] | CC(C)(C)[CH]C[N+](C)(C)[O-] + [H] | 4.307
- acetoxy: CC(=O)OCC[N+](C)(C)[O-] | CC(=O)O[CH]C[N+](C)(C)[O-] + [H] | 4.318
- fluoro: C[N+](C)([O-])CCF | C[N+](C)([O-])C[CH]F + [H] | 4.336
- difluoromethyl: C[N+](C)([O-])CCC(F)F | C[N+](C)([O-])C[CH]C(F)F + [H] | 4.385
- H: CC[N+](C)(C)[O-] | [CH2]C[N+](C)(C)[O-] + [H] | 4.405